Geometry and vibrations (computed, isolated molecules, Å, at the energy minimum)

**C=C(c1cc(Cl)nnc1NC[C@@]1(O)CCN[C@H](Br)C1)C(C)C, C15H22BrClN4O**

Harmonic vibrations (cm^-1): 16, 20, 35, 39, 63, 77, 91, 100, 122, 136, 150, 186, 210, 223, 231, 247, 253, 275, 280, 293, 309, 340, 349, 378, 401, 403, 417, 434, 438, 442, 473, 501, 523, 545, 553, 604, 612, 640, 665, 685, 697, 740, 744, 764, 777, 799, 821, 883, 899, 910, 927, 931, 938, 943, 959, 961, 976, 1003, 1023, 1074, 1077, 1101, 1115, 1124, 1127, 1136, 1149, 1154, 1174, 1199, 1211, 1238, 1244, 1257, 1284, 1296, 1324, 1337, 1340, 1345, 1351, 1366, 1372, 1383, 1390, 1402, 1423, 1434, 1443, 1453, 1456, 1462, 1474, 1484, 1492, 1499, 1511, 1516, 1517, 1522, 1525, 1592, 1626, 1685, 3008, 3033, 3034, 3041, 3042, 3046, 3058, 3103, 3107, 3110, 3113, 3115, 3122, 3122, 3136, 3145, 3176, 3216, 3227, 3590, 3590, 3715
Zero-point energy: 228.7 kcal/mol
Entropy at 298.15 K (vibrations below 60 cm^-1 counted as 60): 656.4 J/(mol K)
Rotational constants (GHz): 0.299, 0.119, 0.110

44
C=C(c1cc(Cl)nnc1NC[C@@]1(O)CCN[C@H](Br)C1)C(C)C
C 0.785 1.723 -1.973
C 1.679 1.674 -0.981
C 1.212 1.609 0.430
C 1.199 2.700 1.256
C 0.743 2.517 2.570
Cl 0.724 3.872 3.644
N 0.318 1.378 3.052
N 0.299 0.301 2.252
C 0.730 0.391 0.996
N 0.718 -0.745 0.235
C -0.061 -1.908 0.601
C -1.456 -1.886 -0.019
O -1.222 -1.806 -1.424
C -2.188 -3.183 0.318
C -3.618 -3.149 -0.190
N -4.307 -1.999 0.386
C -3.742 -0.762 0.174
Br -3.962 -0.129 -1.858
C -2.266 -0.694 0.498
C 3.171 1.660 -1.237
C 3.854 2.909 -0.682
C 3.825 0.403 -0.665
H -0.280 1.726 -1.781
H 1.106 1.761 -3.006
H 1.518 3.674 0.917
H 0.766 -0.582 -0.759
H -0.119 -1.964 1.684
H 0.452 -2.795 0.226
H -1.975 -1.379 -1.851
H -2.195 -3.326 1.401
H -1.651 -4.015 -0.139
H -3.628 -3.095 -1.284
H -4.155 -4.046 0.111
H -5.306 -2.013 0.253
H -4.318 0.036 0.623
H -1.850 0.242 0.131
H -2.192 -0.682 1.589
H 3.296 1.656 -2.322
H 3.393 3.819 -1.065
H 3.810 2.929 0.407
H 4.906 2.913 -0.968
H 3.688 0.352 0.416
H 4.897 0.416 -0.866
H 3.404 -0.502 -1.100

**COc1ccc(/C=N/C(=O)CC(F)F)cc1, C11H11F2NO2**

Harmonic vibrations (cm^-1): 21, 33, 43, 64, 87, 105, 132, 173, 199, 208, 242, 267, 314, 364, 373, 425, 432, 465, 518, 539, 558, 583, 612, 646, 706, 739, 790, 825, 854, 868, 904, 948, 960, 997, 1026, 1027, 1069, 1077, 1097, 1128, 1151, 1179, 1182, 1192, 1214, 1237, 1267, 1295, 1331, 1344, 1354, 1400, 1411, 1444, 1457, 1462, 1480, 1508, 1517, 1556, 1618, 1656, 1667, 1755, 3029, 3063, 3071, 3100, 3122, 3140, 3166, 3179, 3201, 3214, 3227
Zero-point energy: 129.5 kcal/mol
Entropy at 298.15 K (vibrations below 60 cm^-1 counted as 60): 522.3 J/(mol K)
Rotational constants (GHz): 2.097, 0.149, 0.145

27
COc1ccc(/C=N/C(=O)CC(F)F)cc1
C -1.649 5.226 0.467
O -2.171 4.036 -0.099
C -1.445 2.907 0.059
C -0.225 2.844 0.727
C 0.427 1.618 0.828
C -0.118 0.463 0.277
C 0.589 -0.798 0.427
N 0.155 -1.901 -0.060
C 0.925 -3.040 0.239
O 1.432 -3.249 1.318
C 0.980 -4.032 -0.897
C 2.102 -5.018 -0.728
F 3.292 -4.395 -0.937
F 1.994 -5.993 -1.671
C -1.346 0.544 -0.398
C -2.002 1.750 -0.505
H -0.688 5.485 0.020
H -1.536 5.129 1.548
H -2.373 6.002 0.246
H 0.220 3.722 1.166
H 1.374 1.562 1.350
H 1.528 -0.774 0.986
H 0.029 -4.568 -0.919
H 1.084 -3.516 -1.850
H 2.135 -5.485 0.252
H -1.765 -0.353 -0.830
H -2.949 1.833 -1.017

**COc1ccc(/C=N\C(=O)CC(F)F)cc1, C11H11F2NO2**

Harmonic vibrations (cm^-1): 20, 38, 47, 73, 101, 112, 122, 168, 179, 230, 270, 288, 344, 360, 371, 422, 444, 505, 520, 545, 551, 577, 637, 654, 679, 739, 791, 829, 844, 856, 888, 916, 959, 983, 988, 1026, 1068, 1076, 1094, 1140, 1147, 1173, 1182, 1205, 1214, 1235, 1243, 1304, 1332, 1347, 1349, 1399, 1428, 1440, 1460, 1470, 1482, 1509, 1517, 1557, 1623, 1654, 1714, 1754, 3030, 3069, 3103, 3104, 3120, 3142, 3166, 3178, 3211, 3219, 3232
Zero-point energy: 129.8 kcal/mol
Entropy at 298.15 K (vibrations below 60 cm^-1 counted as 60): 517.2 J/(mol K)
Rotational constants (GHz): 0.784, 0.300, 0.241

27
COc1ccc(/C=N\C(=O)CC(F)F)cc1
C -1.939 3.686 0.923
O -0.547 3.540 1.153
C 0.052 2.443 0.641
C 1.421 2.322 0.897
C 2.113 1.231 0.413
C 1.467 0.228 -0.324
C 2.277 -0.917 -0.750
N 1.912 -2.055 -1.191
C 0.603 -2.489 -1.338
O 0.014 -2.485 -2.396
C 0.036 -3.131 -0.087
C -1.445 -3.362 -0.207
F -2.101 -2.171 -0.150
F -1.876 -4.099 0.852
C 0.104 0.371 -0.588
C -0.604 1.468 -0.112
H -2.226 4.605 1.422
H -2.154 3.767 -0.143
H -2.496 2.850 1.347
H 1.910 3.092 1.474
H 3.173 1.141 0.614
H 3.351 -0.773 -0.650
H 0.537 -4.088 0.064
H 0.235 -2.509 0.786
H -1.739 -3.863 -1.125
H -0.424 -0.353 -1.190
H -1.655 1.549 -0.337

**COc1cccc2cnncc12, C9H8N2O**

Harmonic vibrations (cm^-1): 87, 134, 172, 202, 234, 288, 336, 416, 454, 458, 486, 543, 587, 635, 676, 756, 767, 817, 823, 884, 896, 931, 956, 968, 988, 1037, 1089, 1149, 1183, 1201, 1214, 1232, 1281, 1304, 1322, 1345, 1416, 1459, 1467, 1496, 1507, 1508, 1519, 1603, 1639, 1669, 3029, 3100, 3166, 3167, 3189, 3201, 3204, 3223
Zero-point energy: 97.8 kcal/mol
Entropy at 298.15 K (vibrations below 60 cm^-1 counted as 60): 394.6 J/(mol K)
Rotational constants (GHz): 1.687, 0.839, 0.562

20
COc1cccc2cnncc12
C -0.181 0.512 -3.091
O -0.759 0.039 -1.887
C -0.007 0.132 -0.769
C 1.276 0.631 -0.712
C 1.963 0.679 0.522
C 1.385 0.238 1.683
C 0.071 -0.276 1.634
C -0.630 -0.762 2.769
N -1.846 -1.242 2.747
N -2.524 -1.295 1.562
C -1.942 -0.863 0.471
C -0.627 -0.333 0.422
H 0.064 1.572 -3.015
H 0.717 -0.055 -3.343
H -0.932 0.365 -3.859
H 1.771 0.989 -1.601
H 2.969 1.076 0.535
H 1.913 0.276 2.625
H -0.152 -0.749 3.741
H -2.531 -0.931 -0.433

**C[C@@H](/N=N/c1ccccc1)Nc1ncno1, C10H11N5O**

Harmonic vibrations (cm^-1): 22, 36, 60, 89, 97, 121, 166, 202, 256, 276, 305, 339, 395, 415, 485, 488, 515, 553, 576, 623, 629, 675, 700, 770, 781, 840, 858, 868, 888, 927, 930, 947, 970, 981, 996, 1012, 1018, 1042, 1042, 1092, 1099, 1134, 1173, 1176, 1201, 1215, 1238, 1253, 1281, 1337, 1340, 1346, 1382, 1409, 1478, 1490, 1501, 1505, 1521, 1579, 1587, 1640, 1647, 1667, 3045, 3054, 3140, 3152, 3187, 3196, 3203, 3213, 3221, 3263, 3575
Zero-point energy: 132.1 kcal/mol
Entropy at 298.15 K (vibrations below 60 cm^-1 counted as 60): 494.5 J/(mol K)
Rotational constants (GHz): 1.559, 0.213, 0.191

27
C[C@@H](/N=N/c1ccccc1)Nc1ncno1
C 0.608 -1.311 -2.403
C 0.977 -0.343 -1.292
N -0.257 0.307 -0.840
N -0.481 0.184 0.376
C -1.690 0.789 0.832
C -2.657 1.326 -0.017
C -3.799 1.887 0.532
C -3.976 1.918 1.916
C -3.009 1.378 2.755
C -1.864 0.807 2.211
N 1.674 -0.995 -0.207
C 2.996 -1.205 -0.292
N 3.754 -1.099 -1.351
C 4.970 -1.459 -0.834
N 4.995 -1.766 0.428
O 3.638 -1.593 0.812
H 1.516 -1.764 -2.793
H 0.096 -0.782 -3.203
H -0.044 -2.090 -2.010
H 1.597 0.458 -1.703
H -2.504 1.294 -1.085
H -4.558 2.302 -0.116
H -4.869 2.359 2.335
H -3.145 1.398 3.826
H -1.098 0.376 2.839
H 1.258 -0.883 0.706
H 5.873 -1.494 -1.420